## Geometry, computed (gas phase, Å, at the energy minimum)

### CC[C@@H]1CCC[C@H](C(C)(C)C)C1, C12H24

36
C12H24
C -2.110 3.583 -1.072
C -1.524 2.217 -1.403
C -0.880 1.505 -0.217
C 0.314 2.269 0.345
C 0.967 1.508 1.492
C 1.376 0.102 1.069
C 0.182 -0.692 0.533
C 0.516 -2.164 0.176
C -0.757 -2.894 -0.259
C 1.548 -2.268 -0.947
C 1.061 -2.885 1.411
C -0.458 0.091 -0.616
H -1.338 4.292 -0.780
H -2.824 3.510 -0.251
H -2.632 4.003 -1.932
H -0.777 2.319 -2.197
H -2.313 1.576 -1.805
H -1.632 1.421 0.579
H 0.012 3.262 0.681
H 1.045 2.412 -0.458
H 1.837 2.055 1.859
H 0.262 1.441 2.326
H 1.833 -0.412 1.915
H 2.140 0.177 0.289
H -0.560 -0.742 1.342
H -0.553 -3.958 -0.382
H -1.544 -2.786 0.490
H -1.138 -2.521 -1.209
H 2.491 -1.795 -0.672
H 1.756 -3.317 -1.161
H 1.190 -1.808 -1.868
H 1.184 -3.948 1.198
H 0.374 -2.788 2.254
H 2.031 -2.497 1.716
H -1.331 -0.437 -1.001
H 0.256 0.170 -1.444

Rotational constants (GHz): 1.620, 0.512, 0.439

### CC[C@@H]1CCC[C@@H](C(C)C)C1, C11H22

33
C11H22
C -0.140 -2.507 -2.847
C 0.778 -1.964 -1.759
C 0.210 -0.774 -0.991
C -0.028 0.437 -1.892
C -0.498 1.660 -1.110
C 0.461 1.987 0.031
C 0.644 0.797 0.980
C -0.614 0.475 1.807
C -0.380 -0.716 2.732
C -1.056 1.680 2.635
C 1.150 -0.389 0.152
H -0.296 -1.781 -3.643
H 0.280 -3.405 -3.298
H -1.117 -2.766 -2.435
H 0.998 -2.763 -1.046
H 1.737 -1.671 -2.198
H -0.754 -1.081 -0.565
H -0.751 0.196 -2.673
H 0.916 0.676 -2.397
H -0.584 2.518 -1.779
H -1.500 1.476 -0.712
H 0.127 2.873 0.571
H 1.438 2.233 -0.396
H 1.425 1.058 1.705
H -1.432 0.216 1.130
H -0.222 -1.642 2.182
H -1.238 -0.865 3.389
H 0.496 -0.545 3.362
H -0.233 2.035 3.259
H -1.881 1.409 3.294
H -1.389 2.509 2.014
H 2.115 -0.111 -0.286
H 1.340 -1.257 0.785

Rotational constants (GHz): 1.689, 0.686, 0.567

### CC[C@@H]1CCC[C@H](C(C)C)C1, C11H22

33
C11H22
C 2.396 -0.464 3.268
C 1.427 -1.041 2.244
C 0.958 -0.043 1.190
C 0.182 1.124 1.790
C -0.295 2.079 0.704
C -1.138 1.360 -0.343
C -0.394 0.181 -0.972
C -1.256 -0.564 -2.003
C -1.756 0.363 -3.107
C -0.508 -1.735 -2.636
C 0.110 -0.749 0.133
H 3.255 -0.009 2.773
H 2.768 -1.241 3.934
H 1.925 0.299 3.885
H 0.550 -1.449 2.755
H 1.904 -1.883 1.735
H 1.846 0.366 0.691
H -0.684 0.728 2.333
H 0.795 1.661 2.516
H 0.576 2.526 0.215
H -0.864 2.900 1.144
H -1.444 2.071 -1.110
H -2.054 0.984 0.126
H 0.482 0.579 -1.503
H -2.128 -0.963 -1.471
H -2.430 1.130 -2.734
H -2.292 -0.206 -3.867
H -0.916 0.861 -3.597
H 0.423 -1.389 -3.092
H -1.112 -2.191 -3.421
H -0.262 -2.512 -1.916
H 0.695 -1.564 -0.293
H -0.756 -1.207 0.628

Rotational constants (GHz): 1.938, 0.594, 0.478

### CC[C@@H]1CCC[C@@H](CN)C1, C9H19N

29
C9H19N
C -1.015 2.199 -1.913
C -1.262 1.716 -0.490
C -1.488 0.205 -0.381
C -1.860 -0.204 1.047
C -0.672 -0.124 2.003
C 0.503 -0.950 1.491
C 0.910 -0.528 0.083
C 2.066 -1.362 -0.451
N 3.265 -1.189 0.368
C -0.290 -0.623 -0.856
H -0.076 1.818 -2.312
H -1.816 1.872 -2.577
H -0.971 3.287 -1.954
H -2.148 2.216 -0.092
H -0.430 2.023 0.147
H -2.336 -0.032 -1.032
H -2.680 0.421 1.407
H -2.227 -1.234 1.034
H -0.358 0.916 2.122
H -0.970 -0.471 2.994
H 1.358 -0.876 2.162
H 0.214 -2.007 1.460
H 1.247 0.516 0.120
H 1.786 -2.417 -0.414
H 2.224 -1.109 -1.507
H 4.000 -1.810 0.056
H 3.621 -0.247 0.265
H -0.594 -1.674 -0.913
H -0.001 -0.331 -1.868

Rotational constants (GHz): 1.789, 0.895, 0.695

### CC[C@@H]1CCC[C@@H](CO)C1, C9H18O

28
C9H18O
C -1.752 2.807 0.832
C -1.252 1.995 -0.355
C -0.530 0.705 0.026
C 0.744 0.960 0.828
C 1.474 -0.338 1.159
C 1.801 -1.128 -0.104
C 0.557 -1.400 -0.950
C -0.360 -2.440 -0.317
O 0.276 -3.696 -0.128
C -0.196 -0.098 -1.232
H -0.929 3.175 1.444
H -2.326 3.670 0.499
H -2.398 2.202 1.470
H -0.577 2.605 -0.963
H -2.099 1.739 -0.997
H -1.211 0.115 0.652
H 1.403 1.605 0.235
H 0.514 1.501 1.747
H 2.393 -0.124 1.707
H 0.853 -0.943 1.824
H 2.509 -0.550 -0.706
H 2.287 -2.070 0.150
H 0.880 -1.817 -1.912
H -1.258 -2.552 -0.934
H -0.682 -2.131 0.675
H 0.565 -4.012 -0.985
H -1.113 -0.309 -1.788
H 0.425 0.531 -1.878

Rotational constants (GHz): 2.380, 0.739, 0.660

### CC[C@@H]1CCC[C@@H](N)C1, C8H17N

26
C8H17N
C -2.179 2.331 -0.159
C -1.352 1.371 -1.004
C -0.574 0.336 -0.198
C 0.470 0.973 0.718
C 1.271 -0.079 1.478
C 1.939 -1.056 0.518
C 0.932 -1.716 -0.419
N 0.038 -2.576 0.362
C 0.106 -0.656 -1.141
H -2.856 1.783 0.499
H -2.782 2.985 -0.788
H -1.550 2.964 0.465
H -0.648 1.938 -1.621
H -2.013 0.845 -1.698
H -1.279 -0.219 0.429
H -0.009 1.652 1.424
H 1.149 1.578 0.104
H 2.026 0.402 2.102
H 0.601 -0.628 2.142
H 2.483 -1.827 1.070
H 2.676 -0.524 -0.090
H 1.489 -2.285 -1.173
H -0.627 -3.033 -0.249
H 0.568 -3.309 0.815
H -0.645 -1.143 -1.770
H 0.768 -0.103 -1.816

Rotational constants (GHz): 2.757, 1.058, 0.901